**Proton affinities (calculated, gas phase, 298.15 K, ±0.02 eV)**

CC(=O)CC(O)CC(F)(F)F:

ion formed: atom | proton affinity (eV)
CC(=[OH+])CC(O)CC(F)(F)F: O | 8.765

CC(=O)Nc1nc(C(C)=O)c[nH]1:

CC(=O)Nc1[nH]cc(C(C)=O)[nH+]1: N | 9.791
CC(=O)c1c[nH]c(NC(C)=[OH+])n1: O | 9.154

C=Cc1cnc(C(C)C)nc1:

C=Cc1cnc(C(C)C)[nH+]c1: N | 9.660

CS(=O)(=O)c1cc(O)sn1:

CS(=O)(=O)c1cc(O)s[nH+]1: N | 8.944
CS(=O)(=[OH+])c1cc(O)sn1: O | 8.515
CS(=O)(=O)c1cc([OH2+])sn1: O | 6.756

COC(=O)N1CCOC(OC(C)=O)C1:

COC(=[OH+])N1CCOC(OC(C)=O)C1: O | 9.273
COC(=O)N1CCOC(OC(C)=[OH+])C1: O | 8.738
COC(=O)N1CC[OH+]C(OC(C)=O)C1: O | 8.629

c1cc(CCCC2c3nn[nH]c3C3CCCCC23)c2n[nH]nc2c1:

c1cc(CCCC2c3[nH+]n[nH]c3C3CCCCC32)c2n[nH]nc2c1: N | 10.301
c1cc(CCCC2c3nn[nH]c3C3CCCCC23)c2n[nH][nH+]c2c1: N | 9.604
c1cc(CCCC2c3n[nH+][nH]c3C3CCCCC23)c2n[nH]nc2c1: N | 9.491